Conformers (calculated, gas phase, atoms numbered as in the SMILES, hydrogens last, ±0.4 kJ/mol)

**C=C[C@H]1Cc2cc(CN3CCCO3)ccc2[C@@H](CO)N1**

conformer: shape, ΔE (kJ/mol)
- 1: C1-C2-C3-C4 -110°; C6-C7-C8-N9 -94°; C7-C8-N9-C10 -179°; C16-C17-C18-O19 64°; C17-C18-O19-H41 40°; hydrogen bond O19-H···N20 2.23 Å, 0.00
- 2: C1-C2-C3-C4 121°; C6-C7-C8-N9 -164°; C7-C8-N9-C10 -178°; C16-C17-C18-O19 174°; C17-C18-O19-H41 -74°, 0.55
- 3: C1-C2-C3-C4 4°; C6-C7-C8-N9 -16°; C7-C8-N9-C10 178°; C16-C17-C18-O19 61°; C17-C18-O19-H41 -62°, 0.89
- 4: C1-C2-C3-C4 -129°; C6-C7-C8-N9 78°; C7-C8-N9-C10 49°; C16-C17-C18-O19 61°; C17-C18-O19-H41 -63°, 1.95
- 5: C1-C2-C3-C4 -129°; C6-C7-C8-N9 -80°; C7-C8-N9-C10 -50°; C16-C17-C18-O19 62°; C17-C18-O19-H41 -64°, 7.29

**COC(=O)[C@H]1CCC[C@H]2CC[C@H](C[C@H]3SC[C@@]4(C)CCC[C@H]34)O[C@H]21**

- 1: C1-O2-C3-O4 1°; O2-C3-C5-C6 180°; C11-C12-C13-C14 179°; C12-C13-C14-S15 176°; C3 on C5 equatorial; C10 on C9 equatorial; O23 on C24 axial; C8 on C9 axial; C13 on C12 axial; C5 on C24 equatorial, 0.00
- 2: C1-O2-C3-O4 0°; O2-C3-C5-C6 4°; C11-C12-C13-C14 -172°; C12-C13-C14-S15 -176°; C3 on C5 equatorial; C10 on C9 equatorial; O23 on C24 axial; C8 on C9 axial; C13 on C12 axial; C5 on C24 equatorial, 0.34
- 3: C1-O2-C3-O4 2°; O2-C3-C5-C6 -3°; C11-C12-C13-C14 66°; C12-C13-C14-S15 57°; C3 on C5 equatorial; C10 on C9 equatorial; O23 on C24 axial; C8 on C9 axial; C13 on C12 axial; C5 on C24 equatorial, 9.20

**COC(=O)[C@H]1CCC[C@H]2CC[C@H](C[C@@H]3SC[C@]4(C)CCC[C@H]34)O[C@@H]21**

- 1: C1-O2-C3-O4 -1°; O2-C3-C5-C6 -68°; C11-C12-C13-C14 170°; C12-C13-C14-S15 -169°; C3 on C5 equatorial; C10 on C9 equatorial; O23 on C24 equatorial; C8 on C9 equatorial; C13 on C12 equatorial; C5 on C24 equatorial, 0.00
- 2: C1-O2-C3-O4 4°; O2-C3-C5-C6 -66°; C11-C12-C13-C14 -175°; C12-C13-C14-S15 -59°; C3 on C5 equatorial; C10 on C9 equatorial; O23 on C24 equatorial; C8 on C9 equatorial; C13 on C12 equatorial; C5 on C24 equatorial, 1.65
- 3: C1-O2-C3-O4 2°; O2-C3-C5-C6 -76°; C11-C12-C13-C14 65°; C12-C13-C14-S15 -178°; C3 on C5 equatorial; C10 on C9 equatorial; O23 on C24 equatorial; C8 on C9 equatorial; C13 on C12 equatorial; C5 on C24 equatorial, 14.00

**COC(=O)[C@H]1CCC[C@H]2CC[C@@H](C[C@H]3SC[C@@]4(C)CCC[C@H]34)O[C@H]21**

- 1: C1-O2-C3-O4 5°; O2-C3-C5-C6 -43°; C11-C12-C13-C14 -158°; C12-C13-C14-S15 -175°, 0.00
- 2: C1-O2-C3-O4 3°; O2-C3-C5-C6 -12°; C11-C12-C13-C14 -178°; C12-C13-C14-S15 67°, 4.63
- 3: C1-O2-C3-O4 -6°; O2-C3-C5-C6 143°; C11-C12-C13-C14 -58°; C12-C13-C14-S15 179°, 6.27
- 4: C1-O2-C3-O4 5°; O2-C3-C5-C6 -44°; C11-C12-C13-C14 -69°; C12-C13-C14-S15 77°, 11.11
- 5: C1-O2-C3-O4 4°; O2-C3-C5-C6 -179°; C11-C12-C13-C14 -177°; C12-C13-C14-S15 140°, 12.50

**CC(C)/C=C/CB(O)O**

- 1: C1-C2-C4-C5 -119°; C4-C5-C6-B7 -98°; C5-C6-B7-O8 26°; C6-B7-O8-H21 -3°; C6-B7-O9-H22 -178°, 0.00
- 2: C1-C2-C4-C5 -119°; C4-C5-C6-B7 -124°; C5-C6-B7-O8 149°; C6-B7-O8-H21 -2°; C6-B7-O9-H22 -178°, 8.17
- 3: C1-C2-C4-C5 -118°; C4-C5-C6-B7 -97°; C5-C6-B7-O8 26°; C6-B7-O8-H21 -3°; C6-B7-O9-H22 3°, 8.72

**CC(C)/C=C\CB(O)O**

- 1: C1-C2-C4-C5 131°; C4-C5-C6-B7 -80°; C5-C6-B7-O8 -171°; C6-B7-O8-H21 -178°; C6-B7-O9-H22 -2°, 0.00
- 2: C1-C2-C4-C5 130°; C4-C5-C6-B7 -80°; C5-C6-B7-O8 -171°; C6-B7-O8-H21 1°; C6-B7-O9-H22 -2°, 8.73
- 3: C1-C2-C4-C5 -121°; C4-C5-C6-B7 -88°; C5-C6-B7-O8 91°; C6-B7-O8-H21 -177°; C6-B7-O9-H22 -2°, 10.28